Conformers (computed, isolated molecules, atoms numbered as in the SMILES, hydrogens last, from a machine-learned potential, ±0.1 kcal/mol)

CC(=O)[C@@H](NO)OC(=O)[C@@]12CSC[C@@H]1[C@@H]([N+](=O)[O-])C[C@H](C(C)C)C2

{"conformer": "1", "shape": "C1-C2-C4-N5 49°; C2-C4-N5-O6 63°; C4-N5-O6-H30 -132°; C2-C4-O7-C8 78°; C4-O7-C8-O9 10°", "energy_above_the_lowest_kcal_per_mol": 0.00}
{"conformer": "2", "shape": "C1-C2-C4-N5 50°; C2-C4-N5-O6 63°; C4-N5-O6-H30 56°; C2-C4-O7-C8 74°; C4-O7-C8-O9 13°", "energy_above_the_lowest_kcal_per_mol": 0.21}
{"conformer": "3", "shape": "C1-C2-C4-N5 53°; C2-C4-N5-O6 39°; C4-N5-O6-H30 112°; C2-C4-O7-C8 78°; C4-O7-C8-O9 8°", "energy_above_the_lowest_kcal_per_mol": 0.94}
{"conformer": "4", "shape": "C1-C2-C4-N5 32°; C2-C4-N5-O6 -176°; C4-N5-O6-H30 127°; C2-C4-O7-C8 -63°; C4-O7-C8-O9 -4°; hydrogen bond N5-H···O9 2.19 Å", "energy_above_the_lowest_kcal_per_mol": 1.09}
{"conformer": "5", "shape": "C1-C2-C4-N5 45°; C2-C4-N5-O6 67°; C4-N5-O6-H30 -133°; C2-C4-O7-C8 168°; C4-O7-C8-O9 1°; hydrogen bond N5-H···O9 2.28 Å", "energy_above_the_lowest_kcal_per_mol": 1.31}

CC(=O)[C@@H](NO)OC(=O)[C@]12CSC[C@@H]1[C@@H]([N+](=O)[O-])C[C@@H](C(C)C)C2

{"conformer": "1", "shape": "C1-C2-C4-N5 -169°; C2-C4-N5-O6 65°; C4-N5-O6-H30 -102°; C2-C4-O7-C8 170°; C4-O7-C8-O9 -3°; C8 on C10 axial; C11 on C10 equatorial; C13 on C14 equatorial; N16 on C15 equatorial; C21 on C20 equatorial", "energy_above_the_lowest_kcal_per_mol": 0.00}
{"conformer": "2", "shape": "C1-C2-C4-N5 45°; C2-C4-N5-O6 67°; C4-N5-O6-H30 -131°; C2-C4-O7-C8 167°; C4-O7-C8-O9 2°; C8 on C10 axial; C11 on C10 equatorial; C13 on C14 equatorial; N16 on C15 equatorial; C21 on C20 equatorial", "energy_above_the_lowest_kcal_per_mol": 0.47}
{"conformer": "3", "shape": "C1-C2-C4-N5 55°; C2-C4-N5-O6 38°; C4-N5-O6-H30 114°; C2-C4-O7-C8 78°; C4-O7-C8-O9 3°; C8 on C10 axial; C11 on C10 equatorial; C13 on C14 equatorial; N16 on C15 equatorial; C21 on C20 equatorial", "energy_above_the_lowest_kcal_per_mol": 0.53}
{"conformer": "4", "shape": "C1-C2-C4-N5 -116°; C2-C4-N5-O6 48°; C4-N5-O6-H30 121°; C2-C4-O7-C8 84°; C4-O7-C8-O9 -8°; C8 on C10 axial; C11 on C10 equatorial; C13 on C14 equatorial; N16 on C15 equatorial; C21 on C20 equatorial", "energy_above_the_lowest_kcal_per_mol": 1.77}
{"conformer": "5", "shape": "C1-C2-C4-N5 97°; C2-C4-N5-O6 -180°; C4-N5-O6-H30 128°; C2-C4-O7-C8 58°; C4-O7-C8-O9 5°; C8 on C10 axial; C11 on C10 equatorial; C13 on C14 equatorial; N16 on C15 equatorial; C21 on C20 equatorial", "energy_above_the_lowest_kcal_per_mol": 2.87}

CC(=O)[C@@H](NO)Oc1ccoc1

{"conformer": "1", "shape": "C1-C2-C4-N5 -160°; C2-C4-N5-O6 -151°; C4-N5-O6-H18 -115°; C2-C4-O7-C8 -61°; C4-O7-C8-C9 162°", "energy_above_the_lowest_kcal_per_mol": 0.00}
{"conformer": "2", "shape": "C1-C2-C4-N5 -121°; C2-C4-N5-O6 51°; C4-N5-O6-H18 114°; C2-C4-O7-C8 167°; C4-O7-C8-C9 -164°", "energy_above_the_lowest_kcal_per_mol": 0.04}
{"conformer": "3", "shape": "C1-C2-C4-N5 -161°; C2-C4-N5-O6 -150°; C4-N5-O6-H18 -115°; C2-C4-O7-C8 -60°; C4-O7-C8-C9 -7°", "energy_above_the_lowest_kcal_per_mol": 1.37}
{"conformer": "4", "shape": "C1-C2-C4-N5 -69°; C2-C4-N5-O6 -169°; C4-N5-O6-H18 122°; C2-C4-O7-C8 72°; C4-O7-C8-C9 175°", "energy_above_the_lowest_kcal_per_mol": 1.67}
{"conformer": "5", "shape": "C1-C2-C4-N5 -168°; C2-C4-N5-O6 -69°; C4-N5-O6-H18 65°; C2-C4-O7-C8 163°; C4-O7-C8-C9 -162°; hydrogen bond O6-H···O3 2.09 Å", "energy_above_the_lowest_kcal_per_mol": 2.00}

CC(=O)[C@@H](Nc1cncc2c1CCC2)C1C[C@@H]2NCCCN[C@H]2C1

{"conformer": "1", "shape": "C1-C2-C4-N5 176°; C2-C4-N5-C6 -123°; C4-N5-C6-C7 -24°; C2-C4-C15-C16 -55°; hydrogen bond N5-H···O3 2.09 Å", "energy_above_the_lowest_kcal_per_mol": 0.00}
{"conformer": "2", "shape": "C1-C2-C4-N5 154°; C2-C4-N5-C6 -162°; C4-N5-C6-C7 31°; C2-C4-C15-C16 -62°", "energy_above_the_lowest_kcal_per_mol": 0.16}
{"conformer": "3", "shape": "C1-C2-C4-N5 176°; C2-C4-N5-C6 -117°; C4-N5-C6-C7 -31°; C2-C4-C15-C16 -58°; hydrogen bond N5-H···O3 2.11 Å", "energy_above_the_lowest_kcal_per_mol": 1.33}
{"conformer": "4", "shape": "C1-C2-C4-N5 -27°; C2-C4-N5-C6 -78°; C4-N5-C6-C7 19°; C2-C4-C15-C16 59°", "energy_above_the_lowest_kcal_per_mol": 2.27}
{"conformer": "5", "shape": "C1-C2-C4-N5 142°; C2-C4-N5-C6 177°; C4-N5-C6-C7 31°; C2-C4-C15-C16 -69°", "energy_above_the_lowest_kcal_per_mol": 2.27}